## Proton affinities (computed, gas phase, 298.15 K, machine-learned potential, ±0.5 kcal/mol)

### CC1C=C1Oc1ccccc1

| ion formed | atom | proton affinity (kcal/mol) |
| --- | --- | --- |
| CC1C=C1[OH+]c1ccccc1 | O | 179.1 |

### CN(C)C1CCN(C2CC2)C1

| ion formed | atom | proton affinity (kcal/mol) |
| --- | --- | --- |
| CN(C)C1CC[NH+](C2CC2)C1 | N | 234.9 |
| C[NH+](C)C1CCN(C2CC2)C1 | N | 234.5 |